## Reaction thermochemistry, calculated (gas phase, 298.15 K, machine-learned potential, ±0.03 eV)

{"reaction": "CS(=O)(=O)OCc1occc1[N+](=O)[O-] + water (O) ⇌ CS(=O)(=O)OCc1ccco1 + nitric acid (O[N+](=O)[O-])", "type": "reverse of the nitration of the aromatic ring with nitric acid", "reaction_enthalpy_ev": 1.112, "delta_g_ev": 1.043}
{"reaction": "CC(C)(C)c1cc(Cl)nc(S(C)(=O)=O)n1 + hydrogen chloride (Cl) ⇌ CC(C)(C)c1ccnc(S(C)(=O)=O)n1 + chlorine (ClCl)", "type": "reverse of the chlorination of the aromatic ring", "reaction_enthalpy_ev": 1.310, "delta_g_ev": 1.285}
{"reaction": "CSC1(Br)CC(=O)OC1=O ⇌ CSC1=CC(=O)OC1=O + hydrogen bromide (Br)", "type": "reverse of the addition of hydrogen bromide to the C=C bond", "reaction_enthalpy_ev": 0.392, "delta_g_ev": -0.080}
{"reaction": "CC#CCC(=N)c1ccccc1Cl + hydrogen chloride (Cl) ⇌ CC#CCC(=N)c1ccccc1 + chlorine (ClCl)", "type": "reverse of the chlorination of the aromatic ring", "reaction_enthalpy_ev": 1.096, "delta_g_ev": 1.074}
{"reaction": "CCc1nc([N+](=O)[O-])ccc1C(F)(F)F + water (O) ⇌ CCc1ncccc1C(F)(F)F + nitric acid (O[N+](=O)[O-])", "type": "reverse of the nitration of the aromatic ring with nitric acid", "reaction_enthalpy_ev": 1.194, "delta_g_ev": 1.136}
{"reaction": "CSc1cc(OCCN)ccc1[N+](=O)[O-] + water (O) ⇌ CSc1cccc(OCCN)c1 + nitric acid (O[N+](=O)[O-])", "type": "reverse of the nitration of the aromatic ring with nitric acid", "reaction_enthalpy_ev": 1.156, "delta_g_ev": 1.072}
{"reaction": "CC(=O)OCC(O)(O)CC1CC1 ⇌ CC(=O)OCC(=O)CC1CC1 + water (O)", "type": "reverse of the hydration of the carbonyl group", "reaction_enthalpy_ev": 0.373, "delta_g_ev": -0.158}
{"reaction": "COC(=O)CCCCC(=O)OC ⇌ COC(=O)CC=CCC(=O)OC + hydrogen ([H][H])", "type": "reverse of the hydrogenation of the C=C bond", "reaction_enthalpy_ev": 1.313, "delta_g_ev": 0.934}